## Bonds broken and formed, computed (isolated molecules, 298.15 K, bond dissociation enthalpies in kJ/mol, ±2 kJ/mol)

NCCC(=O)OCCl + hydrogen peroxide, OO → hydroxylamine, NO + O=C(CCO)OCCl: ΔH -94.0 kJ/mol
  broken: N-C in NCCC(=O)OCCl 364.4, O-O in hydrogen peroxide, OO 209.5
  formed: N-O in hydroxylamine, NO 265.9, C-O in O=C(CCO)OCCl 402.0

NCCOC(=O)CC=O + hydrogen peroxide, OO → O=CCC(=O)OCO + NCO: ΔH -246.2 kJ/mol
  broken: C-C in NCCOC(=O)CC=O 352.5, O-O in hydrogen peroxide, OO 209.5
  formed: C-O in O=CCC(=O)OCO 421.6, C-O in NCO 386.6